## Vibrations, calculated (isolated molecules, harmonic)

### C=C[C@H]1[C@H](S)[C@H]1NS(=O)(=O)[C@@]1(CC(=O)[C@]2(NN)S[C@@H]2C=C)CN1, C13H20N4O3S3

Vibrational wavenumbers, cm⁻¹: 16, 19, 29, 42, 51, 62, 70, 80, 81, 109, 125, 144, 161, 174, 185, 207, 209, 223, 240, 265, 272, 274, 287, 300, 312, 333, 347, 358, 374, 387, 403, 413, 420, 464, 476, 479, 519, 534, 560, 596, 637, 668, 707, 716, 721, 769, 818, 823, 831, 835, 851, 860, 865, 908, 935, 939, 952, 958, 983, 986, 992, 1006, 1007, 1015, 1022, 1036, 1054, 1062, 1074, 1097, 1117, 1128, 1136, 1144, 1183, 1189, 1200, 1210, 1237, 1245, 1259, 1271, 1274, 1296, 1320, 1325, 1336, 1349, 1358, 1365, 1373, 1379, 1423, 1438, 1468, 1480, 1498, 1502, 1508, 1660, 1680, 1691, 1731, 2687, 3070, 3137, 3147, 3149, 3149, 3158, 3161, 3163, 3172, 3178, 3214, 3239, 3245, 3245, 3468, 3481, 3502, 3555, 3590
Zero-point energy: 210.4 kcal/mol
Entropy at 298.15 K (vibrations below 60 cm^-1 counted as 60): 707.7 J/(mol K)
Rotational constants (GHz): 0.303, 0.134, 0.129

### C=C[C@H]1[C@H]([N+](=O)[O-])OS[C@H](F)C[C@]1(C=C)C(F)F, C10H12F3NO3S

Vibrational wavenumbers, cm⁻¹: 42, 56, 67, 75, 78, 111, 123, 147, 164, 185, 192, 226, 243, 255, 287, 300, 316, 327, 366, 388, 412, 428, 485, 520, 524, 554, 598, 643, 658, 680, 702, 728, 791, 826, 855, 917, 955, 962, 968, 978, 994, 1020, 1031, 1045, 1060, 1073, 1102, 1126, 1134, 1142, 1150, 1189, 1228, 1243, 1285, 1315, 1328, 1337, 1346, 1349, 1356, 1389, 1394, 1400, 1408, 1422, 1466, 1472, 1491, 1628, 1686, 1690, 3072, 3076, 3084, 3120, 3124, 3130, 3147, 3151, 3158, 3165, 3244, 3252
Zero-point energy: 138.9 kcal/mol
Entropy at 298.15 K (vibrations below 60 cm^-1 counted as 60): 564.4 J/(mol K)
Rotational constants (GHz): 0.445, 0.379, 0.261

### C=C[C@H]1[C@H]([N+](=O)[O-])OS[C@H](F)C[C@@]1(C=C)C(F)F, C10H12F3NO3S

Vibrational wavenumbers, cm⁻¹: 45, 53, 60, 71, 81, 92, 121, 146, 152, 187, 213, 237, 238, 259, 288, 301, 316, 331, 374, 408, 416, 433, 482, 486, 527, 545, 605, 625, 646, 684, 699, 736, 793, 854, 864, 927, 947, 957, 964, 965, 997, 1022, 1025, 1028, 1058, 1082, 1092, 1110, 1120, 1132, 1164, 1174, 1236, 1254, 1276, 1320, 1331, 1334, 1340, 1360, 1366, 1389, 1392, 1402, 1411, 1434, 1459, 1465, 1492, 1625, 1691, 1692, 3067, 3070, 3106, 3109, 3127, 3144, 3146, 3152, 3156, 3166, 3244, 3250
Zero-point energy: 138.9 kcal/mol
Entropy at 298.15 K (vibrations below 60 cm^-1 counted as 60): 565.9 J/(mol K)
Rotational constants (GHz): 0.477, 0.370, 0.277

### C=C[C@H]1[C@H]([N+](=O)[O-])OS[C@@H](F)C[C@]1(C=C)C(F)F, C10H12F3NO3S

Vibrational wavenumbers, cm⁻¹: 46, 59, 64, 71, 84, 101, 122, 129, 142, 177, 210, 247, 256, 264, 282, 306, 339, 350, 378, 396, 418, 428, 480, 517, 539, 592, 615, 634, 662, 675, 692, 717, 779, 786, 860, 915, 930, 956, 964, 979, 989, 1013, 1014, 1024, 1054, 1070, 1093, 1125, 1130, 1132, 1152, 1194, 1212, 1263, 1297, 1321, 1328, 1329, 1335, 1344, 1356, 1381, 1387, 1401, 1409, 1434, 1465, 1470, 1490, 1628, 1689, 1690, 3074, 3098, 3100, 3119, 3125, 3126, 3143, 3146, 3165, 3171, 3243, 3252
Zero-point energy: 138.9 kcal/mol
Entropy at 298.15 K (vibrations below 60 cm^-1 counted as 60): 564.1 J/(mol K)
Rotational constants (GHz): 0.478, 0.380, 0.274